## Electron affinities of radicals, calculated (isolated molecules, 298.15 K, ±2 kJ/mol)

| radical | anion | electron affinity (kJ/mol) |
| --- | --- | --- |
| COC(=O)[CH]NC(=O)NCC=O | COC(=O)[CH-]NC(=O)NCC=O | 172 |
| COC(=O)CNC(=O)N[CH]C=O | COC(=O)CNC(=O)N[CH-]C=O | 193 |
| COC(=O)[CH]NC(=O)NCCO | COC(=O)[CH-]NC(=O)NCCO | 208 |
| COC(=O)CNC(=O)NCC[O] | COC(=O)CNC(=O)NCC[O-] | 236 |
| COC(=O)C[N]C(=O)NCCO | COC(=O)C[N-]C(=O)NCCO | 263 |
| COC(=O)CNC(=O)[N]CCO | COC(=O)CNC(=O)[N-]CCO | 284 |
| COC(=O)C[N]C(=O)NCC=O | COC(=O)C[N-]C(=O)NCC=O | 289 |
| COC(=O)CNC(=O)[N]CC=O | COC(=O)CNC(=O)[N-]CC=O | 289 |